**Heats of reaction (computed, isolated molecules, 298.15 K, from a machine-learned potential, ±3 kJ/mol)**

reaction: heat of reaction (kJ/mol)
NCc1ccc(S)s1 + O[N+](=O)[O-] = NCc1sc(S)cc1[N+](=O)[O-] + O: -122
NCc1ccc(S)s1 + O[N+](=O)[O-] = NCc1cc([N+](=O)[O-])c(S)s1 + O: -123
NCc1ccc([N+](=O)[O-])s1 + O[N+](=O)[O-] = NCc1sc([N+](=O)[O-])cc1[N+](=O)[O-] + O: -113
NCc1ccc([N+](=O)[O-])s1 + C = CN + Cc1ccc([N+](=O)[O-])s1: 15
Nc1ccc(C(F)(F)F)s1 + ClCl = Nc1sc(C(F)(F)F)cc1Cl + Cl: -118
Nc1ccc(C(F)(F)F)s1 + O[N+](=O)[O-] = Nc1cc([N+](=O)[O-])c(C(F)(F)F)s1 + O: -98
Nc1ccc(C2CC2)s1 + [H][H] = CC(C)c1ccc(N)s1: -156
Nc1ccc(C2CC2)s1 + O[N+](=O)[O-] = Nc1sc(C2CC2)cc1[N+](=O)[O-] + O: -150